Bonds broken and formed, calculated (isolated molecules, 298.15 K, bond dissociation enthalpies in kJ/mol, machine-learned potential, ±1.9 kJ/mol):

COOC(=O)CCO + [H][H] (hydrogen) -> O=CCCO + COO (methyl hydroperoxide): ΔH 30.3 kJ/mol
  broken: C-O in COOC(=O)CCO 328.6, H-H in [H][H] (hydrogen) 435.4
  formed: C-H in O=CCCO 376.6, O-H in COO (methyl hydroperoxide) 357.1